Conformers (computed, isolated molecules, atoms numbered as in the SMILES, hydrogens last, from a machine-learned potential, ±0.4 kJ/mol)

CC(=O)[C@]12C[C@]1(C(F)(F)F)CS[C@@](C)(OC(F)(F)F)[C@@H]2N

{"conformer": "1", "shape": "C1-C2-C4-C5 -144°; C5-C6-C7-F8 162°; S12-C13-O15-C16 -73°; C13-O15-C16-F17 44°; C13-C20-N21-H33 -176°", "energy_above_the_lowest_kj_per_mol": 0.0}
{"conformer": "2", "shape": "C1-C2-C4-C5 -146°; C5-C6-C7-F8 -77°; S12-C13-O15-C16 -157°; C13-O15-C16-F17 78°; C13-C20-N21-H33 76°", "energy_above_the_lowest_kj_per_mol": 0.4}
{"conformer": "3", "shape": "C1-C2-C4-C5 -138°; C5-C6-C7-F8 169°; S12-C13-O15-C16 -72°; C13-O15-C16-F17 44°; C13-C20-N21-H33 73°", "energy_above_the_lowest_kj_per_mol": 1.1}
{"conformer": "4", "shape": "C1-C2-C4-C5 -140°; C5-C6-C7-F8 -71°; S12-C13-O15-C16 -156°; C13-O15-C16-F17 -43°; C13-C20-N21-H33 -48°", "energy_above_the_lowest_kj_per_mol": 2.3}

CC(=O)[C@]12C[C@@]1(C(F)(F)F)CS[C@](C)(OC(F)(F)F)[C@@H]2N

{"conformer": "1", "shape": "C1-C2-C4-C5 -43°; C5-C6-C7-F8 -31°; S12-C13-O15-C16 84°; C13-O15-C16-F17 -48°; C13-C20-N21-H33 -57°", "energy_above_the_lowest_kj_per_mol": 0.0}
{"conformer": "2", "shape": "C1-C2-C4-C5 144°; C5-C6-C7-F8 -30°; S12-C13-O15-C16 85°; C13-O15-C16-F17 -168°; C13-C20-N21-H33 -43°", "energy_above_the_lowest_kj_per_mol": 0.8}
{"conformer": "3", "shape": "C1-C2-C4-C5 128°; C5-C6-C7-F8 -38°; S12-C13-O15-C16 78°; C13-O15-C16-F17 -163°; C13-C20-N21-H33 -178°", "energy_above_the_lowest_kj_per_mol": 7.7}
{"conformer": "4", "shape": "C1-C2-C4-C5 -34°; C5-C6-C7-F8 -33°; S12-C13-O15-C16 76°; C13-O15-C16-F17 -41°; C13-C20-N21-H33 -178°; hydrogen bond N21-H···O3 2.11 Å", "energy_above_the_lowest_kj_per_mol": 8.8}